Bond dissociation enthalpies of FC(F)C(F)(F)c1nn[nH]n1 (calculated, gas phase, 298.15 K, ±0.5 kcal/mol)

bond	radicals formed	bond dissociation enthalpy (kcal/mol)
C-F	fluorine atom, [F] + F[CH]C(F)(F)c1nn[nH]n1	118.6
C-C	F[CH]F + F[C](F)c1nn[nH]n1	88.7
C-F	F[C](c1nn[nH]n1)C(F)F + fluorine atom, [F]	108.6
C-C	F[C](F)C(F)F + [c]1nn[nH]n1	111.9
C-H	F[C](F)C(F)(F)c1nn[nH]n1 + hydrogen atom, [H]	104.0
N-H	FC(F)C(F)(F)C1=N[N]N=N1 + hydrogen atom, [H]	116.5